Heats of reaction, computed (isolated molecules, 298.15 K, ±0.7 kcal/mol)

reaction: type | reaction enthalpy (kcal/mol) | ΔG (kcal/mol)
N#CCC(N)(O)C1CO1 -> N#CC=C(N)C1CO1 + O: loss of water | 6.4 | -5.3
N#CCC(N)(O)C1CO1 + ClCl -> N#CCC(N)(O)C1(Cl)CO1 + Cl: chlorination of a saturated carbon | -29.4 | -28.5
N#CCC(N)(O)C1CO1 + O -> N#CCC(N)(O)C(O)CO: opening of the epoxide with water | -22.8 | -11.6
N#CCC(N)(O)C1CO1 -> N#CCC(N)=C1CO1 + O: loss of water | 25.6 | 13.1
N#CCC(N)(O)CC(=O)O -> N#CC=C(N)CC(=O)O + O: loss of water | 7.8 | -4.0
N#CCC(N)(O)CC(=O)O + ClCl -> N#CC(Cl)C(N)(O)CC(=O)O + Cl: chlorination of a saturated carbon | -22.3 | -21.4
N#CCC(N)(O)CC(=O)O + CO -> COC(=O)CC(N)(O)CC#N + O: esterification with methanol | -3.5 | -2.3
N#CCC(N)(O)CC(=O)O + C -> CCC(=O)O + N#CCC(N)O: exchange of groups with methane | 7.5 | 4.3
N#CCC(N)(O)Cc1ccc(F)cc1 + ClCl -> N#CCC(N)(O)Cc1ccc(F)c(Cl)c1 + Cl: chlorination of the aromatic ring | -26.4 | -25.5
N#CCC(N)(O)Cc1ccc(F)cc1 -> N#CCC(N)=Cc1ccc(F)cc1 + O: loss of water | 11.8 | 0.0
N#CCC(N)(O)Cc1ccc(F)cc1 + ClCl -> N#CCC(N)(O)Cc1ccc(F)cc1Cl + Cl: chlorination of the aromatic ring | -28.2 | -27.2
N#CCC(N)(O)Cc1ccc(F)cc1 + O -> NC(=O)CC(N)(O)Cc1ccc(F)cc1: addition of water to the C≡N bond | -19.8 | -7.7
N#CCC(N)(O)c1ccc([N+](=O)[O-])cc1 -> N#CC=C(N)c1ccc([N+](=O)[O-])cc1 + O: loss of water | 5.2 | -6.4
N#CCC(N)(O)c1ccc([N+](=O)[O-])cc1 + O[N+](=O)[O-] -> N#CCC(N)(O)c1ccc([N+](=O)[O-])cc1[N+](=O)[O-] + O: nitration of the aromatic ring with nitric acid | -22.2 | -20.2
N#CCC(N)(O)c1ccc([N+](=O)[O-])cc1 + 3 [H][H] -> N#CCC(N)(O)c1ccc(N)cc1 + 2 O: reduction of the nitro group with hydrogen | -110.2 | -107.1
N#CCC(N)(O)c1ccc([N+](=O)[O-])cc1 + C -> CC#N + CC(N)(O)c1ccc([N+](=O)[O-])cc1: exchange of groups with methane | 1.4 | -0.2
N#CCCC(N)(O)O + O -> NC(=O)CCC(N)(O)O: addition of water to the C≡N bond | -19.3 | -8.0
N#CCCC(N)(O)O + ClCl -> N#CCC(Cl)C(N)(O)O + Cl: chlorination of a saturated carbon | -27.8 | -27.1
N#CCCC(N)(O)O + C -> CC#N + CCC(N)(O)O: exchange of groups with methane | 2.9 | 1.3
N#CCCC(N)(O)O + C -> CC(N)(O)O + CCC#N: exchange of groups with methane | 3.4 | 0.9
N#CCCC(N)(O)[N+](=O)[O-] + O -> NC(=O)CCC(N)(O)[N+](=O)[O-]: addition of water to the C≡N bond | -21.6 | -9.3
N#CCCC(N)(O)[N+](=O)[O-] -> N#CCC=C(N)[N+](=O)[O-] + O: loss of water | 17.7 | 6.4
N#CCCC(N)(O)[N+](=O)[O-] + C -> CC#N + CCC(N)(O)[N+](=O)[O-]: exchange of groups with methane | 0.5 | -0.7
N#CCCC(N)(O)[N+](=O)[O-] + ClCl -> N#CC(Cl)CC(N)(O)[N+](=O)[O-] + Cl: chlorination of a saturated carbon | -21.8 | -21.0
N#Cc1ccc(C(N)(O)CC(N)=O)cc1 + O -> NC(=O)CC(N)(O)c1ccc(C(N)=O)cc1: addition of water to the C≡N bond | -17.1 | -5.7
N#Cc1ccc(C(N)(O)CC(N)=O)cc1 + ClCl -> N#Cc1ccc(C(N)(O)CC(N)=O)c(Cl)c1 + Cl: chlorination of the aromatic ring | -23.4 | -22.4
N#Cc1ccc(C(N)(O)CC(N)=O)cc1 + ClCl -> N#Cc1ccc(C(N)(O)CC(N)=O)cc1Cl + Cl: chlorination of the aromatic ring | -27.5 | -26.7
N#Cc1ccc(C(N)(O)CC(N)=O)cc1 + ClCl -> N#Cc1ccc(C(N)(O)C(Cl)C(N)=O)cc1 + Cl: chlorination of a saturated carbon | -25.9 | -24.7
N#Cc1ccc(C(N)(O)CC2CC2)cc1 + O -> NC(=O)c1ccc(C(N)(O)CC2CC2)cc1: addition of water to the C≡N bond | -17.5 | -5.9
N#Cc1ccc(C(N)(O)CC2CC2)cc1 + C -> C#N + Cc1ccc(C(N)(O)CC2CC2)cc1: exchange of groups with methane | 9.1 | 7.8
N#Cc1ccc(C(N)(O)CC2CC2)cc1 + O[N+](=O)[O-] -> N#Cc1ccc(C(N)(O)CC2CC2)c([N+](=O)[O-])c1 + O: nitration of the aromatic ring with nitric acid | -23.1 | -21.2
N#Cc1ccc(C(N)(O)CC2CC2)cc1 + O[N+](=O)[O-] -> N#Cc1ccc(C(N)(O)CC2CC2)cc1[N+](=O)[O-] + O: nitration of the aromatic ring with nitric acid | -24.5 | -22.6
N#Cc1ccc(CC(N)O)cc1 + ClCl -> N#Cc1ccc(CC(N)O)cc1Cl + Cl: chlorination of the aromatic ring | -27.4 | -26.8
N#Cc1ccc(CC(N)O)cc1 + O[N+](=O)[O-] -> N#Cc1ccc(CC(N)O)c([N+](=O)[O-])c1 + O: nitration of the aromatic ring with nitric acid | -25.9 | -23.9
N#Cc1ccc(CC(N)O)cc1 -> N#Cc1ccc(CC(N)=O)cc1 + [H][H]: loss of hydrogen from the alcohol | 3.0 | -6.2
N#Cc1ccc(CC(N)O)cc1 + ClCl -> N#Cc1ccc(C(Cl)C(N)O)cc1 + Cl: chlorination of a saturated carbon | -29.1 | -28.2
NC(=O)C(N)(O)C[SiH3] + C -> CC(N)(O)C(N)=O + C[SiH3]: exchange of groups with methane | 0.1 | -1.2
NC(=O)C(N)(O)C[SiH3] + O -> N + NC(O)(C[SiH3])C(=O)O: hydrolysis of the C(=O)-N bond | 4.8 | 4.9
NC(=O)C(N)(O)C[SiH3] -> NC(=O)C(N)=C[SiH3] + O: loss of water | 11.6 | -0.3
NC(=O)C(N)(O)C[SiH3] + ClCl -> NC(=O)C(N)(O)C([SiH3])Cl + Cl: chlorination of a saturated carbon | -25.7 | -24.9
NC(O)(Br)CBr + N -> NC(N)(O)CBr + Br: exchange of bromine for amino | -1.2 | -0.4
NC(O)(Br)CBr + C -> CCBr + NC(O)Br: exchange of groups with methane | 5.2 | 2.5
NC(O)(Br)CBr + Cl -> NC(O)(Br)CCl + Br: exchange of bromine for chlorine | 2.0 | 2.0
NC(O)(Br)CBr + ClCl -> NC(O)(Br)C(Cl)Br + Cl: chlorination of a saturated carbon | -24.6 | -23.7
NC(O)(CB(O)O)c1cccs1 + ClCl -> NC(O)(CB(O)O)c1cc(Cl)cs1 + Cl: chlorination of the aromatic ring | -26.0 | -25.7
NC(O)(CB(O)O)c1cccs1 + ClCl -> NC(O)(CB(O)O)c1ccc(Cl)s1 + Cl: chlorination of the aromatic ring | -24.8 | -24.5
NC(O)(CB(O)O)c1cccs1 -> NC(=CB(O)O)c1cccs1 + O: loss of water | 5.8 | -6.3
NC(O)(CB(O)O)c1cccs1 + O[N+](=O)[O-] -> NC(O)(CB(O)O)c1sccc1[N+](=O)[O-] + O: nitration of the aromatic ring with nitric acid | -25.0 | -23.0